Reaction energies, computed (gas phase, 298.15 K, from a machine-learned potential, ±0.05 eV)

reaction: type, ΔH (eV)
CNc1cc2cccc(C(C)=O)c2c2ncoc12 + nitric acid (O[N+](=O)[O-]) -> CNc1cc2cc([N+](=O)[O-])cc(C(C)=O)c2c2ncoc12 + water (O): nitration of the aromatic ring with nitric acid, -1.325
CNc1cc2cccc(C(C)=O)c2c2ncoc12 + chlorine (ClCl) -> CNc1cc2cccc(C(=O)CCl)c2c2ncoc12 + hydrogen chloride (Cl): chlorination of a saturated carbon, -1.125